Calculated conformers (isolated molecules, atoms numbered as in the SMILES, hydrogens last, ±0.1 kcal/mol)

CC(=O)CC(=O)OCN

conformer: shape, relative energy (kcal/mol)
- 1: C1-C2-C4-C5 -72°; C2-C4-C5-O6 18°; C4-C5-O7-C8 -179°; C5-O7-C8-N9 -179°; O7-C8-N9-H17 -61°, 0.00
- 2: C1-C2-C4-C5 172°; C2-C4-C5-O6 -94°; C4-C5-O7-C8 -174°; C5-O7-C8-N9 173°; O7-C8-N9-H17 -61°, 0.05
- 3: C1-C2-C4-C5 178°; C2-C4-C5-O6 101°; C4-C5-O7-C8 172°; C5-O7-C8-N9 -168°; O7-C8-N9-H17 61°, 0.09
- 4: C1-C2-C4-C5 49°; C2-C4-C5-O6 -103°; C4-C5-O7-C8 -178°; C5-O7-C8-N9 179°; O7-C8-N9-H17 62°, 0.21
- 5: C1-C2-C4-C5 -48°; C2-C4-C5-O6 107°; C4-C5-O7-C8 178°; C5-O7-C8-N9 -179°; O7-C8-N9-H17 -62°, 0.22

C[S@](=O)/C=N\OC(=O)Cc1ccc(F)cc1

- 1: C1-S2-C4-N5 -77°; C4-N5-O6-C7 170°; N5-O6-C7-O8 -2°; O6-C7-C9-C10 46°; C7-C9-C10-C11 -99°, 0.00
- 2: C1-S2-C4-N5 -75°; C4-N5-O6-C7 173°; N5-O6-C7-O8 178°; O6-C7-C9-C10 -76°; C7-C9-C10-C11 -62°, 1.25
- 3: C1-S2-C4-N5 -76°; C4-N5-O6-C7 178°; N5-O6-C7-O8 180°; O6-C7-C9-C10 -78°; C7-C9-C10-C11 -62°, 1.27

CC(=O)c1ccnc(Cl)c1

- 1: C1-C2-C4-C5 -179°, 0.00
- 2: C1-C2-C4-C5 0°, 0.26

FC(F)(F)[C@]1(Cl)CCN[C@H](Br)O1

- 1: F1-C2-C5-Cl6 -179°; C2 on C5 equatorial; Cl6 on C5 axial; Br11 on C10 equatorial, 0.00
- 2: F1-C2-C5-Cl6 -60°, 1.62
- 3: F1-C2-C5-Cl6 -179°; C2 on C5 equatorial; Cl6 on C5 axial; Br11 on C10 equatorial, 2.21
- 4: F1-C2-C5-Cl6 178°, 5.36

O=C(CC(F)(F)F)NCC(F)F

- 1: O1-C2-C3-C4 137°; C2-C3-C4-F5 -53°; O1-C2-N8-C9 0°; C2-N8-C9-C10 81°; N8-C9-C10-F11 63°, 0.00
- 2: O1-C2-C3-C4 -124°; C2-C3-C4-F5 172°; O1-C2-N8-C9 4°; C2-N8-C9-C10 84°; N8-C9-C10-F11 179°, 0.04
- 3: O1-C2-C3-C4 8°; C2-C3-C4-F5 59°; O1-C2-N8-C9 -3°; C2-N8-C9-C10 -83°; N8-C9-C10-F11 -62°, 2.01

N[C@H](CCl)C(=O)NCCl

- 1: H10-N1-C2-C3 -78°; N1-C2-C3-Cl4 -56°; N1-C2-C5-O6 171°; C2-C5-N7-C8 -172°; C5-N7-C8-Cl9 92°, 0.00
- 2: H10-N1-C2-C3 -79°; N1-C2-C3-Cl4 -55°; N1-C2-C5-O6 167°; C2-C5-N7-C8 176°; C5-N7-C8-Cl9 -93°; hydrogen bond N7-H···N1 2.14 Å, 0.34
- 3: H10-N1-C2-C3 -72°; N1-C2-C3-Cl4 61°; N1-C2-C5-O6 164°; C2-C5-N7-C8 -170°; C5-N7-C8-Cl9 90°, 0.49
- 4: H10-N1-C2-C3 -62°; N1-C2-C3-Cl4 161°; N1-C2-C5-O6 130°; C2-C5-N7-C8 170°; C5-N7-C8-Cl9 -85°, 4.07
- 5: H10-N1-C2-C3 59°; N1-C2-C3-Cl4 61°; N1-C2-C5-O6 114°; C2-C5-N7-C8 -11°; C5-N7-C8-Cl9 -80°, 4.11